# Computed isomers (gas phase, 298.15 K)

## C6H10BF3O2 (±0.2 kcal/mol)

isomer: relative enthalpy (kcal/mol)
OB(O)[C@@H]1C[C@H](F)C[C@@H]1C(F)F: 5.8
OB(O)[C@@H]1C[C@@H](F)C[C@H]1C(F)F: 0.0
OB(O)[C@@H]1C[C@@H](F)C[C@@H]1C(F)F: 2.7
OB(O)[C@@H]1C[C@H](F)C[C@H]1C(F)F: 3.2

## C5H11NO2S (±0.19 kcal/mol)

CC[C@@H]1N[C@H]1S(C)(=O)=O: 0.0
CC[C@@H]1N[C@@H]1S(C)(=O)=O: 2.7

## C15H34N4O3Si (±0.3 kcal/mol)

CO[C@@H]1N[C@H]2[C@@H](N(C)C)C[C@@](N)([Si](C)(C)C)CO[C@@]2(N(C)C)O1: 0.0
CO[C@@H]1N[C@@H]2[C@H](N(C)C)C[C@](N)([Si](C)(C)C)CO[C@]2(N(C)C)O1: 1.6
CO[C@@H]1N[C@H]2[C@H](N(C)C)C[C@@](N)([Si](C)(C)C)CO[C@]2(N(C)C)O1: 8.0
CO[C@@H]1N[C@@H]2[C@H](N(C)C)C[C@@](N)([Si](C)(C)C)CO[C@@]2(N(C)C)O1: 12.9

## C4H4N4O (±0.4 kcal/mol)

NC(=O)c1cncnn1: 0.0
COc1n[nH]c(C#N)n1: 10.7
NC(=O)c1ccnnn1: 15.0